Computed deprotonation enthalpy by substituent (isolated molecules, 298.15 K, machine-learned potential, ±0.5 kcal/mol)

| substituent | molecule | product | deprotonation enthalpy (kcal/mol) |
| --- | --- | --- | --- |
| methylsulfinyl | CS(=O)COC(=O)Cc1ccc(N)cc1 | CS(=O)COC(=O)[CH-]c1ccc(N)cc1 | 344.6 |
| formyl | Nc1ccc(CC(=O)OCC=O)cc1 | Nc1ccc([CH-]C(=O)OCC=O)cc1 | 347.9 |
| trifluoromethyl | Nc1ccc(CC(=O)OCC(F)(F)F)cc1 | Nc1ccc([CH-]C(=O)OCC(F)(F)F)cc1 | 348.0 |
| ethynyl | C#CCOC(=O)Cc1ccc(N)cc1 | C#CCOC(=O)[CH-]c1ccc(N)cc1 | 353.2 |
| H | COC(=O)Cc1ccc(N)cc1 | COC(=O)[CH-]c1ccc(N)cc1 | 356.8 |